Distorted molecules, calculated positions (Å) and forces (eV/Å, ±0.009). Atoms in the order of the SMILES, hydrogens last

## COC(=O)C/C(=N\Cc1ccco1)OC

Energy above the relaxed shape: 1.650 eV

| atom | x (Å) | y (Å) | z (Å) | Fx (eV/Å) | Fy (eV/Å) | Fz (eV/Å) |
| --- | --- | --- | --- | --- | --- | --- |
| C1 | 1.076 | -1.985 | -1.769 | -0.997 | -0.499 | 2.565 |
| O2 | 0.039 | -1.190 | -0.996 | 2.010 | 0.665 | -3.100 |
| C3 | -0.531 | -1.789 | -0.026 | 1.100 | -5.149 | 3.370 |
| O4 | -0.214 | -2.951 | 0.350 | -0.849 | 2.507 | -1.122 |
| C5 | -1.520 | -1.012 | 0.749 | -3.245 | 1.743 | -5.054 |
| C6 | -1.724 | 0.381 | -0.025 | 1.381 | -0.318 | 3.935 |
| N7 | -1.245 | 1.533 | 0.400 | -2.229 | -2.354 | -3.139 |
| C8 | -0.345 | 1.619 | 1.498 | -0.053 | -1.548 | 0.561 |
| C9 | 1.010 | 1.111 | 1.249 | 0.146 | -2.210 | 1.013 |
| C10 | 2.125 | 1.537 | 0.636 | -1.630 | 2.970 | -0.403 |
| C11 | 3.114 | 0.627 | 0.648 | 1.075 | -5.228 | 1.291 |
| C12 | 2.532 | -0.492 | 1.305 | 0.506 | 1.119 | -0.364 |
| O13 | 1.257 | -0.189 | 1.727 | 0.941 | 0.645 | -1.168 |
| O14 | -2.539 | 0.176 | -1.065 | 0.403 | 1.629 | 0.905 |
| C15 | -2.761 | 1.411 | -1.720 | -1.208 | -0.766 | -3.624 |
| H16 | 1.566 | -1.341 | -2.436 | 0.132 | 1.093 | -0.782 |
| H17 | 0.600 | -2.826 | -2.238 | -0.351 | -0.077 | -0.269 |
| H18 | 1.798 | -2.388 | -1.049 | -0.277 | 0.232 | -0.086 |
| H19 | -2.542 | -1.509 | 0.712 | 1.360 | 0.322 | -0.098 |
| H20 | -1.316 | -0.836 | 1.715 | 1.333 | 0.301 | 3.260 |
| H21 | -0.730 | 1.170 | 2.417 | -0.004 | -0.293 | -0.036 |
| H22 | -0.268 | 2.620 | 1.717 | 0.218 | 2.441 | 0.502 |
| H23 | 2.205 | 2.500 | 0.237 | 0.009 | 1.217 | -0.592 |
| H24 | 4.116 | 0.587 | 0.228 | -0.437 | 0.385 | 0.114 |
| H25 | 2.892 | -1.497 | 1.524 | -0.202 | 0.503 | 0.029 |
| H26 | -3.456 | 1.149 | -2.586 | 0.950 | 0.322 | 1.058 |
| H27 | -1.837 | 1.788 | -2.136 | 0.243 | 0.057 | 0.013 |
| H28 | -3.233 | 2.199 | -1.192 | -0.320 | 0.290 | 1.218 |

Bond to hydrogen, length, relaxed length, force on H away from its neighbour:
C1–H16 1.049 1.083 1.230
C1–H17 1.074 1.086 0.333
C1–H18 1.096 1.087 -0.324
C5–H19 1.137 1.089 -1.360
C5–H20 1.003 1.087 3.464
C8–H21 1.093 1.093 0.092
C8–H22 1.028 1.088 2.501
C10–H23 1.045 1.076 1.348
C11–H24 1.087 1.076 -0.461
C12–H25 1.090 1.074 -0.525
C15–H26 1.141 1.086 -1.456
C15–H27 1.081 1.088 0.223
C15–H28 1.059 1.088 0.965

## C=C(C)C/C(O)=C\c1ccncc1

Energy above the relaxed shape: 0.304 eV

| atom | x (Å) | y (Å) | z (Å) | Fx (eV/Å) | Fy (eV/Å) | Fz (eV/Å) |
| --- | --- | --- | --- | --- | --- | --- |
| C1 | -0.167 | 2.007 | -3.102 | -0.036 | -0.032 | 0.012 |
| C2 | -0.505 | 1.224 | -2.073 | 0.001 | 0.020 | -0.030 |
| C3 | -1.809 | 0.490 | -2.003 | -0.017 | -0.006 | -0.022 |
| C4 | 0.440 | 0.996 | -0.920 | 0.007 | -0.002 | 0.001 |
| C5 | 0.975 | -0.410 | -0.946 | -0.021 | 0.007 | 0.005 |
| O6 | 1.449 | -0.818 | -2.158 | 0.009 | -0.026 | 0.005 |
| C7 | 1.000 | -1.287 | 0.068 | -0.016 | -0.053 | -0.011 |
| C8 | 0.572 | -1.025 | 1.445 | -0.092 | 0.014 | 0.290 |
| C9 | -0.148 | -1.996 | 2.147 | -0.898 | -0.539 | 1.544 |
| C10 | -0.606 | -1.798 | 3.490 | 3.827 | 4.943 | -3.717 |
| N11 | -0.304 | -0.601 | 4.101 | -0.685 | -1.333 | 0.193 |
| C12 | 0.409 | 0.313 | 3.439 | -0.210 | -0.526 | -0.112 |
| C13 | 0.869 | 0.150 | 2.139 | 0.012 | 0.015 | -0.033 |
| H14 | 0.777 | 2.533 | -3.120 | 0.025 | 0.013 | -0.004 |
| H15 | -0.839 | 2.155 | -3.937 | 0.012 | 0.002 | 0.008 |
| H16 | -2.421 | 0.680 | -2.882 | 0.019 | -0.007 | 0.015 |
| H17 | -2.366 | 0.796 | -1.117 | -0.009 | 0.006 | 0.014 |
| H18 | -1.641 | -0.584 | -1.914 | 0.000 | -0.001 | -0.004 |
| H19 | -0.078 | 1.165 | 0.022 | -0.007 | 0.005 | 0.012 |
| H20 | 1.273 | 1.700 | -0.983 | 0.005 | 0.006 | 0.001 |
| H21 | 1.164 | -0.184 | -2.825 | 0.005 | 0.012 | -0.003 |
| H22 | 1.332 | -2.291 | -0.164 | -0.003 | 0.019 | 0.006 |
| H23 | -0.396 | -2.937 | 1.678 | 0.062 | -0.032 | -0.189 |
| H24 | -1.131 | -2.480 | 3.991 | -1.977 | -2.505 | 1.979 |
| H25 | 0.631 | 1.223 | 3.981 | -0.012 | 0.003 | 0.043 |
| H26 | 1.476 | 0.921 | 1.685 | -0.003 | -0.005 | -0.003 |

Bond to hydrogen, length, relaxed length, force on H away from its neighbour:
C1–H14 1.081 1.081 0.028
C1–H15 1.082 1.082 -0.013
C3–H16 1.088 1.088 -0.024
C3–H17 1.090 1.090 0.018
C3–H18 1.091 1.091 0.001
C4–H19 1.088 1.088 0.014
C4–H20 1.092 1.092 0.008
O6–H21 0.963 0.963 0.008
C7–H22 1.083 1.083 -0.020
C9–H23 1.080 1.080 0.096
C10–H24 0.996 1.082 3.753
C12–H25 1.082 1.082 0.022
C13–H26 1.081 1.081 -0.004